Isomers, computed (isolated molecules, 298.15 K, ±0.3 kcal/mol):

C12H21F2N5O3:

isomer: enthalpy above the lowest of these (kcal/mol)
- N[C@@]1([N+](=O)[O-])CCO[C@](/N=N/[C@@H]2CCCCNC2)(C(F)F)C1: 3.3
- N[C@@]1([N+](=O)[O-])CCO[C@@](/N=N/[C@H]2CCCCNC2)(C(F)F)C1: 0.6
- N[C@@]1([N+](=O)[O-])CCO[C@@](/N=N/[C@@H]2CCCCNC2)(C(F)F)C1: 0.0

C12H10N2O3:

- N#Cc1ccc([C@@H](O)/C=C\C(=O)C(N)=O)cc1: 0.4
- N#Cc1ccc([C@@H](O)/C=C/C(=O)C(N)=O)cc1: 0.0

C12H13FO:

- C=C[C@@H](F)O/C=C/c1ccc(C)cc1: 0.8
- C=C[C@@H](F)O/C=C\c1ccc(C)cc1: 0.0